Calculated positions (bohr), relaxed molecules. Atoms in no particular order

O1: at (6.636, 0.977, 3.348)
H2: at (-0.373, -1.521, 1.917)
C3: at (2.984, 0.590, 0.726)
O4: at (-4.207, -2.511, -0.350)
C5: at (4.325, -0.010, 3.232)
O6: at (4.129, 1.857, -0.818)
C7: at (-0.820, 0.029, -1.753)
H8: at (0.063, 1.140, -3.226)
O9: at (3.376, -1.229, 4.885)
H10: at (6.894, 1.859, 1.759)
C11: at (0.426, -0.420, 0.399)
S12: at (-5.538, 1.826, -2.701)
H13: at (-3.472, -1.793, -4.128)
C14: at (-3.430, -0.874, -2.274)
H15: at (-5.004, 2.889, -0.467)
H16: at (-5.985, -2.815, -0.555)

SMILES: O=C(O)C(=O)/C=C/[C@@H](O)S


C1: at (3.036, 3.699, 5.910)
H2: at (1.090, 2.941, 0.080)
H3: at (-3.887, -0.307, 0.336)
C4: at (-2.922, -0.404, -1.466)
O5: at (-1.439, -4.101, 4.290)
C6: at (-0.803, -4.167, 2.105)
H7: at (1.512, 2.747, 6.921)
H8: at (2.113, -0.729, 4.482)
H9: at (0.521, -0.653, -7.895)
C10: at (-4.146, 0.421, -3.634)
C11: at (0.767, -1.419, -3.900)
C12: at (-2.882, 0.320, -5.932)
H13: at (-1.401, -5.736, 0.861)
C14: at (-0.428, -0.593, -6.090)
C15: at (1.632, 2.305, 1.944)
C16: at (-0.453, -1.333, -1.573)
C17: at (0.849, -2.206, 0.812)
H18: at (-6.055, 1.138, -3.555)
O19: at (2.296, 4.289, 3.408)
H20: at (2.682, -2.131, -4.011)
Cl21: at (-4.392, 1.349, -8.645)
H22: at (4.708, 2.492, 5.909)
H23: at (3.467, 5.485, 6.815)
H24: at (2.533, -3.272, 0.230)
C25: at (1.601, -0.131, 2.599)

SMILES: CO/C=C/[C@@H](C=O)c1ccc(Cl)cc1


H1: at (-0.419, 0.619, -5.645)
H2: at (-1.393, -3.455, 0.102)
C3: at (0.023, -0.296, -3.871)
H4: at (-2.039, 0.460, 3.400)
O5: at (1.832, -2.161, 0.850)
O6: at (-2.150, -0.828, -2.320)
C7: at (-0.161, 1.274, 3.249)
O8: at (-0.341, -3.660, 1.592)
C9: at (1.139, 0.433, 0.838)
C10: at (-0.377, 1.059, -1.503)
H11: at (-0.323, 3.326, 3.262)
H12: at (2.970, 1.376, 0.669)
H13: at (1.409, -1.796, -3.911)
H14: at (-1.117, 2.970, -1.590)
H15: at (0.943, 0.685, 4.879)

SMILES: C[C@@H](OO)[C@H]1CO1